## Molecules in contact, calculated (gas phase, best geometry found, against the relaxed molecules far apart, machine-learned potential, ±0.4 kJ/mol)

| pair | energy gained on contact (kJ/mol) | closest contact |
| --- | --- | --- |
| c1cc[nH+]cc1 (pyridinium) with CS(C)=O (dimethyl sulfoxide) | 119 | H···O 1.56 Å |

22
c1cc[nH+]cc1 and CS(C)=O, energy gained on contact 119 kJ/mol
C -2.435 -2.700 -1.871
C -2.912 -1.533 -1.285
C -2.016 -0.684 -0.667
N -0.713 -0.991 -0.638
C -0.226 -2.108 -1.194
C -1.075 -2.992 -1.826
H -3.117 -3.379 -2.361
H -3.961 -1.283 -1.303
H -2.293 0.242 -0.190
H -0.065 -0.306 -0.164
H 0.840 -2.258 -1.116
H -0.677 -3.888 -2.274
C 1.391 2.025 2.755
S 1.881 1.201 1.254
C 2.616 2.600 0.431
O 0.591 0.944 0.507
H 0.848 1.304 3.359
H 2.287 2.349 3.283
H 0.755 2.871 2.501
H 1.872 3.390 0.351
H 2.928 2.269 -0.555
H 3.481 2.928 1.004